A relaxed molecule: calculated positions (pm); atoms in the order of the SMILES, hydrogens last

atom x y z
C1 -136.7 153.4 147.7
C2 -67.9 20.5 137.0
O3 -115.1 -81.8 180.2
C4 70.2 16.9 66.8
N5 124.4 -118.8 72.5
C6 157.9 111.2 138.5
N7 228.1 184.5 194.2
C8 56.8 65.8 -79.5
C9 -57.1 3.3 -160.0
C10 -57.0 -149.2 -166.7
O11 69.4 -201.8 -201.1
H12 -234.5 139.3 192.6
H13 -147.0 199.6 49.7
H14 -76.9 220.5 209.3
H15 68.9 -172.7 138.4
H16 220.1 -117.9 104.8
H17 45.6 174.2 -79.3
H18 152.0 43.9 -127.9
H19 -49.1 42.9 -261.3
H20 -154.1 35.9 -121.3
H21 -127.0 -181.1 -243.8
H22 -91.5 -191.1 -71.9
H23 120.5 -197.3 -119.2

Bonds of each atom but hydrogen, with their lengths:
C1: C2 150.0, H12 108.5, H13 108.8, H14 109.0
C2: C1 150.0, O3 120.7, C4 155.0
O3: C2 120.7
C4: C2 155.0, N5 146.2, C6 147.4, C8 154.8
N5: C4 146.2, H15 101.6, H16 101.0
C6: C4 147.4, N7 115.8
N7: C6 115.8
C8: C4 154.8, C9 152.8, H17 109.0, H18 109.0
C9: C8 152.8, C10 152.6, H19 109.1, H20 109.4
C10: C9 152.6, O11 141.2, H21 108.9, H22 109.2
O11: C10 141.2, H23 96.6

Double bond: C2=O3
Triple bond: C6#N7

SMILES: CC(=O)[C@](N)(C#N)CCCO